**Geometry, calculated (isolated molecules, Å, at the energy minimum)**

31
C8H12BrN7O2S
H 3.6733 1.7931 0.1914
H -0.0912 2.2409 0.7842
H -0.6998 -3.2927 -3.0834
C 0.3341 -0.2584 -0.0891
H 5.0055 1.3668 -0.9167
N -0.6129 -2.7330 -2.2460
S -1.3078 0.2954 0.1155
C -2.1160 2.5345 1.3695
C -3.2892 4.2262 1.7140
O 1.0989 -4.1985 -1.3868
N 2.0240 -1.6701 -0.2922
N -4.0853 3.1619 1.5173
C 3.9385 1.2975 -0.7400
H -5.0874 3.1051 1.5131
H 3.3855 1.7530 -1.5583
H -3.6618 5.2159 1.9100
C -0.1192 -2.7403 0.1208
N -2.0258 3.8679 1.6263
H -0.8625 -4.3708 -1.0293
C -0.9191 1.6766 1.1989
C -0.1436 -3.5638 -1.1639
H 0.3100 -3.3283 0.9289
H -1.1224 -2.4170 0.3849
N 1.3972 0.5078 -0.3197
O 3.6591 -0.1006 -0.6595
H 0.0670 -2.0098 -2.4502
N 0.6858 -1.5495 -0.0495
Br -0.2731 1.0862 2.9577
H 1.7962 -3.5512 -1.2135
C 2.3874 -0.4029 -0.4265
N -3.3457 2.0583 1.2921

Structure: COc1nc(S[C@H](Br)c2nc[nH]n2)n(C[C@@H](N)O)n1

41
C15H18FN2O2PS2
H -0.6606 -0.0197 -1.2831
H -1.0562 3.8483 1.4221
H 2.8976 2.5275 -0.2127
H 0.4604 5.5482 -1.3365
H 1.4052 1.8010 -0.8375
C -0.7703 -0.2120 -0.2275
C 1.3521 -3.0400 -0.0673
H -0.6292 -4.6625 -1.0038
S -2.7052 -3.5991 -0.7974
H 1.2973 -3.3603 0.9748
H -0.9104 -4.2188 0.6675
H 0.3759 -3.1437 -2.6030
C -1.7167 1.7205 2.8309
C 1.8497 2.3207 0.0106
H 3.8346 -0.2750 -0.3638
C -0.5173 -1.4752 0.3072
F 1.7853 -4.1417 -0.7933
H -0.9615 -2.0061 -2.4220
C 0.0214 -2.2794 -2.0449
H -1.2127 -0.7649 3.5648
O -2.8904 2.7013 0.1280
N -1.9859 2.5946 3.5414
C -1.0893 -0.6127 2.5026
H -2.9885 -2.7225 0.1731
C -0.6895 -1.6570 1.6818
N -0.6070 3.4891 0.5905
C 2.3328 -1.9636 -0.1896
H -0.5137 -2.6244 2.1322
H 2.0658 4.8664 -1.6046
C 1.0364 4.6246 -1.3359
C -0.0536 -2.6331 -0.5643
S -1.5325 2.4053 -0.1818
C -0.9687 -3.8550 -0.3574
H 0.6176 3.9320 -2.0619
C -1.1737 0.8384 0.5834
H 1.8111 1.6852 0.8946
C 3.1265 -1.0624 -0.2818
C -1.3350 0.6475 1.9601
H 0.7134 -1.4576 -2.2213
O -1.0720 2.3012 -1.5277
P 1.0568 3.9345 0.3536

Structure: C#C[C@H](F)[C@@](C)(CS)c1ccc(C#N)c(S(=O)(=O)NP(C)C)c1

35
C15H17NO2
H 1.2268 2.3340 2.3156
C 3.0185 -1.9315 -0.7093
C 1.6377 -0.7944 0.9259
H -0.2327 -2.8146 -1.0616
C -2.4746 -0.9886 -1.9329
H 2.3447 0.1725 2.7005
H -1.9429 2.6531 -0.7688
H -3.7233 -2.3915 -0.8443
H 1.9956 -3.2553 -2.0572
C 0.5196 -1.4427 0.4011
H -0.2011 1.9218 -1.5096
H 2.3139 1.9241 0.9767
C -0.9518 1.8744 1.0236
H 3.9942 -2.1217 -1.1341
C 0.6736 1.8353 -0.8786
H 1.1867 0.9111 -1.1454
O -1.1667 1.8177 2.2281
H -3.7707 -0.3566 1.0056
C -3.2673 -0.3731 0.0551
H -2.1722 -1.4150 -2.8710
C 2.8870 -1.0521 0.3591
C 1.3896 1.6491 1.4853
C 0.6465 -2.3239 -0.6683
H -0.4575 -1.2512 0.8278
C 1.4886 0.2186 2.0249
H 3.7643 -0.5588 0.7597
N 0.3065 1.8176 0.5251
H -2.9464 2.3724 0.6546
H 0.5919 0.0157 2.6079
C -3.2371 -1.4344 -0.9069
C 1.8956 -2.5687 -1.2282
C -2.1299 1.9731 0.0594
C -2.5209 0.6349 -0.4627
O -2.0259 0.2717 -1.6819
H 1.3398 2.6768 -1.0752

Structure: CN(CCc1ccccc1)C(=O)Cc1ccco1

26
C7H15NO3
H 0.9936 0.9694 0.1371
C -1.5390 1.1570 0.9642
H -1.8912 3.2451 0.6003
C -0.8947 -0.0724 0.3342
H 3.2639 -0.3694 0.0547
H 2.6351 -1.5701 1.2043
C -1.4689 -1.3621 0.9244
O -2.0699 2.1953 -1.1822
H 0.9051 -0.1497 1.4970
H 0.2969 -0.6273 -2.1186
N 1.2952 -1.0736 -0.3225
C 1.3097 -0.7614 -1.7472
C 0.6300 -0.0190 0.4483
H 0.0712 -2.2045 0.2067
H -2.5853 0.9311 1.1706
H -1.0740 1.3705 1.9311
H 3.1257 -2.0739 -0.4177
H 1.7678 -1.5851 -2.2902
H -3.0047 2.0387 -1.0333
O -2.5021 -1.4021 1.5395
C 2.6561 -1.2779 0.1565
H -0.4162 2.6466 -0.1449
C -1.4504 2.3903 0.0818
H -1.1729 -0.0829 -0.7237
H 1.8788 0.1550 -1.9503
O -0.7596 -2.4677 0.6798

Structure: CN(C)C[C@H](CCO)C(=O)O

16
C6H7NS2
H 1.7113 1.5282 -1.1710
S 1.9928 -0.1879 0.5770
S 0.5012 1.7564 -1.7087
C -0.3171 -1.6273 0.3689
H 2.5000 1.3996 2.2553
H 0.1511 -2.2714 1.1029
C 0.3833 -0.5035 -0.0760
N -1.5354 -1.9742 -0.0406
H -3.0976 -1.4608 -1.2762
C -1.5061 -0.0431 -1.4719
C -0.2291 0.3151 -1.0375
H -2.0200 0.5496 -2.2157
C -2.1069 -1.1756 -0.9476
H 1.0995 1.9370 1.3034
C 1.5680 1.0850 1.7912
H 0.9049 0.6729 2.5466

Structure: CSc1cnccc1S

30
C9H18BrNO
H -0.1486 0.7198 -2.9083
H -2.5360 -1.1554 0.0361
H -1.5287 -1.3243 -2.1267
H 1.6356 1.6078 2.6980
C 0.5019 -2.1818 1.3745
O 0.9157 0.6463 1.0737
H -1.0795 0.8002 0.6351
Br -2.2180 -3.5739 0.1662
C 0.7078 1.1420 2.3786
C -0.6856 -1.2654 1.1263
H 1.0398 -0.4142 -1.0990
H 0.1677 -3.1423 1.7607
H 1.0685 -2.3617 0.4612
H -1.2471 -1.1304 2.0519
H 0.4510 0.3417 3.0772
H -0.0937 1.8874 2.3896
H 0.0122 2.6417 -0.5545
C -0.0213 -0.1926 -0.9773
H -0.2059 -2.3068 -1.5190
H 0.0956 3.0330 -2.2660
C -0.2530 0.0831 0.5162
C -0.3781 0.9870 -1.8749
H -1.4569 1.1663 -1.8151
C -1.6129 -1.7307 0.0077
H 2.0982 1.6050 -0.7264
C -0.8503 -1.4615 -1.2860
H 1.1816 -1.7318 2.0956
C 0.3577 2.2739 -1.5285
N 1.8047 2.0725 -1.5757
H 2.2780 2.9650 -1.5913

Structure: CO[C@H]1[C@H](CCN)C[C@@H](Br)[C@H]1C